Calculated geometry and vibrations (gas phase, Å, at the energy minimum):

CC(C)(C)[C@@H](Cl)CCl, C6H12Cl2

Frequencies (harmonic, cm-1): 58, 85, 172, 200, 242, 247, 262, 279, 318, 334, 377, 421, 458, 510, 699, 764, 804, 924, 950, 956, 960, 966, 1038, 1052, 1100, 1192, 1209, 1256, 1283, 1297, 1316, 1367, 1405, 1406, 1434, 1478, 1487, 1494, 1497, 1512, 1517, 1528, 3032, 3034, 3037, 3086, 3101, 3104, 3107, 3111, 3119, 3123, 3137, 3170
Zero-point energy: 107.2 kcal/mol
Entropy at 298.15 K (vibrations below 60 cm^-1 counted as 60): 410.7 J/(mol K)
Rotational constants (GHz): 1.966, 0.934, 0.752

20
CC(C)(C)[C@@H](Cl)CCl
H -2.301 -0.087 -0.729
H -1.657 1.232 0.241
H -0.785 -0.442 1.891
C 0.970 1.552 1.023
H 0.857 -1.997 -1.127
C 1.065 0.483 -0.047
H 0.576 1.135 1.944
Cl 1.560 1.277 -1.581
H 0.350 2.380 0.697
H -1.319 -1.802 0.918
H -0.886 -2.019 -1.407
H 0.139 -0.892 -2.302
C -1.423 0.539 -0.567
H 0.376 -1.679 1.388
H -1.242 1.113 -1.475
H 1.882 -0.196 0.195
C -0.497 -1.103 1.075
C -0.012 -1.371 -1.337
Cl 2.570 2.221 1.427
C -0.224 -0.343 -0.227

CC(C)c1cc(N)cc2ccccc12, C13H15N

Frequencies (harmonic, cm-1): 65, 103, 125, 176, 190, 239, 256, 280, 288, 293, 321, 339, 416, 439, 453, 483, 527, 540, 584, 606, 648, 653, 674, 757, 767, 792, 846, 857, 878, 885, 908, 936, 968, 977, 989, 992, 1027, 1053, 1110, 1127, 1140, 1159, 1173, 1204, 1208, 1258, 1266, 1300, 1338, 1377, 1392, 1401, 1417, 1420, 1443, 1482, 1493, 1495, 1502, 1513, 1521, 1554, 1632, 1651, 1661, 1682, 3031, 3034, 3040, 3103, 3109, 3117, 3122, 3165, 3172, 3180, 3186, 3199, 3210, 3562, 3665
Zero-point energy: 156.0 kcal/mol
Entropy at 298.15 K (vibrations below 60 cm^-1 counted as 60): 452.9 J/(mol K)
Rotational constants (GHz): 0.856, 0.668, 0.397

29
CC(C)c1cc(N)cc2ccccc12
H 0.550 -4.164 0.215
C -1.564 -0.917 0.529
N -2.513 2.672 0.504
H 2.321 2.219 0.982
H 3.549 1.911 -0.250
C 1.864 0.580 -0.375
H -3.390 0.175 0.898
H 1.549 1.015 -2.467
C -0.036 -3.260 0.301
H 1.625 -0.710 -2.120
H 0.033 2.557 -0.020
C -1.408 -3.339 0.616
C 0.404 0.461 0.010
H -3.373 2.594 1.022
H 2.417 -0.161 0.207
H -3.203 -2.244 0.973
H 1.610 -2.001 -0.137
C -2.150 -2.192 0.729
H 2.057 2.723 -0.692
C 0.558 -2.038 0.104
C 2.477 1.940 -0.060
C 2.049 0.259 -1.861
C -0.182 -0.833 0.209
C -0.389 1.573 0.135
C -2.339 0.260 0.651
H 3.107 0.255 -2.124
C -1.767 1.491 0.458
H -1.986 3.479 0.794
H -1.871 -4.303 0.771

N#Cc1ccc2cc(C=O)oc2c1, C10H5NO2

Frequencies (harmonic, cm-1): 64, 115, 132, 171, 172, 269, 301, 351, 400, 426, 482, 499, 567, 616, 624, 645, 742, 749, 761, 826, 849, 862, 893, 957, 977, 988, 1005, 1135, 1154, 1157, 1223, 1277, 1291, 1329, 1376, 1424, 1458, 1518, 1600, 1624, 1666, 1751, 2281, 2983, 3204, 3218, 3226, 3270
Zero-point energy: 78.1 kcal/mol
Entropy at 298.15 K (vibrations below 60 cm^-1 counted as 60): 413.6 J/(mol K)
Rotational constants (GHz): 3.018, 0.407, 0.359

18
N#Cc1ccc2cc(C=O)oc2c1
H -0.817 0.688 2.394
C 0.129 2.304 -0.485
C -0.478 0.836 1.381
H 0.238 3.314 -0.851
H 0.788 -1.704 -2.255
C 0.267 -0.062 -0.780
C 0.124 -2.221 -0.260
C 0.423 1.229 -1.301
C -0.610 3.254 1.650
H 0.763 1.384 -2.314
H -0.217 -4.085 0.808
N -0.848 4.182 2.301
C -0.175 -0.220 0.539
C 0.457 -1.390 -1.282
O 0.428 -4.398 -1.084
O -0.265 -1.534 0.863
C 0.108 -3.683 -0.163
C -0.316 2.108 0.839

C=CO[C@@H](/C=C/B(O)O)c1ccco1, C9H11BO4

Frequencies (harmonic, cm-1): 28, 32, 52, 71, 98, 123, 141, 185, 219, 233, 264, 311, 393, 440, 480, 514, 559, 598, 610, 632, 650, 709, 711, 748, 753, 827, 844, 848, 866, 884, 898, 955, 987, 990, 995, 1016, 1024, 1031, 1034, 1098, 1108, 1166, 1218, 1232, 1243, 1259, 1333, 1341, 1358, 1367, 1390, 1428, 1437, 1452, 1538, 1636, 1678, 1695, 3014, 3152, 3162, 3180, 3208, 3260, 3271, 3275, 3294, 3864, 3896
Zero-point energy: 121.9 kcal/mol
Entropy at 298.15 K (vibrations below 60 cm^-1 counted as 60): 496.0 J/(mol K)
Rotational constants (GHz): 1.060, 0.374, 0.305

25
C=CO[C@@H](/C=C/B(O)O)c1ccco1
H 0.242 -0.161 -2.400
C 0.185 0.391 0.564
C 3.260 -0.316 -1.142
H 1.964 2.320 0.752
C -2.029 -0.820 0.695
H 2.814 -0.638 -3.242
C 1.215 0.075 -0.477
C -0.054 2.715 0.188
B -2.845 -2.114 0.973
C -0.698 -0.797 0.810
H -2.521 0.103 0.407
C 2.480 -0.414 -2.245
H -2.795 -3.984 1.464
O -0.631 1.485 0.181
O -4.211 -2.165 0.898
C 1.140 -0.165 -1.809
C 1.204 3.037 0.488
H -0.164 -1.697 1.096
O 2.506 -0.017 -0.049
H 0.718 0.636 1.490
H -0.782 3.461 -0.095
H 1.477 4.079 0.454
H -4.604 -1.327 0.657
O -2.187 -3.258 1.311
H 4.314 -0.427 -0.969

CC(=O)O/C=C\Br, C4H5BrO2

Frequencies (harmonic, cm-1): 38, 76, 96, 136, 225, 408, 446, 556, 595, 657, 701, 734, 915, 956, 1004, 1072, 1099, 1235, 1253, 1338, 1412, 1479, 1486, 1694, 1827, 3068, 3144, 3187, 3225, 3256
Zero-point energy: 53.4 kcal/mol
Entropy at 298.15 K (vibrations below 60 cm^-1 counted as 60): 383.2 J/(mol K)
Rotational constants (GHz): 5.074, 0.712, 0.627

12
CC(=O)O/C=C\Br
H 1.305 2.091 0.518
O 0.923 -0.814 1.553
C 1.824 1.137 0.461
H 2.235 1.046 -0.542
Br -2.360 0.331 -2.370
H -1.026 -1.582 0.682
H -2.919 -1.649 -0.900
H 2.615 1.090 1.199
O -0.164 0.091 -0.212
C -2.152 -0.898 -0.973
C -1.137 -0.867 -0.118
C 0.854 0.025 0.702

O=C(/C=C/Cc1ccccc1)CCO, C12H14O2

Frequencies (harmonic, cm-1): 18, 30, 35, 55, 132, 153, 174, 186, 260, 266, 305, 355, 410, 428, 478, 527, 538, 546, 594, 628, 666, 711, 762, 768, 799, 855, 860, 910, 930, 935, 966, 988, 1007, 1008, 1019, 1050, 1068, 1090, 1103, 1105, 1168, 1176, 1200, 1204, 1224, 1229, 1269, 1285, 1322, 1334, 1348, 1365, 1401, 1403, 1435, 1452, 1481, 1489, 1511, 1533, 1634, 1652, 1689, 1721, 3029, 3038, 3040, 3086, 3089, 3106, 3159, 3169, 3171, 3173, 3188, 3197, 3208, 3799
Zero-point energy: 146.8 kcal/mol
Entropy at 298.15 K (vibrations below 60 cm^-1 counted as 60): 487.3 J/(mol K)
Rotational constants (GHz): 1.710, 0.239, 0.235

28
O=C(/C=C/Cc1ccccc1)CCO
H -2.432 -0.327 -1.268
H -0.572 1.008 -0.143
C -1.611 -0.832 -0.755
H 1.758 2.137 3.674
H 2.307 -3.030 -1.991
H 1.005 1.838 1.309
H 2.089 -2.357 -4.364
C -0.700 -0.892 -3.113
C 0.979 2.776 3.251
C 0.259 -1.282 -4.043
H -1.546 -0.295 -3.430
H -0.488 2.685 1.680
C -1.009 0.097 0.253
H -0.275 2.370 4.634
C 0.508 -2.037 -1.383
C 0.291 2.050 2.108
C -0.957 -0.149 1.566
H 1.452 3.681 2.875
C 1.344 -2.052 -3.643
C 1.466 -2.430 -2.309
O 0.067 3.184 4.250
C -0.343 0.752 2.560
H 0.156 -0.987 -5.078
H -2.029 -1.700 -0.243
H 0.610 -2.325 -0.344
H -1.384 -1.055 1.981
O -0.358 0.440 3.741
C -0.587 -1.266 -1.777